Tautomers, computed (gas phase, 298.15 K, from a machine-learned potential, ±0.4 kcal/mol)

| tautomer A | tautomer B | ΔH (A to B) (kcal/mol) | ΔG (A to B) (kcal/mol) |
| --- | --- | --- | --- |
| NC(=S)C=CO | NC(=S)CC=O | 3.2 | 2.4 |
| N=C(S)CC=O | NC(=S)CC=O | -10.2 | -9.4 |
| NC(S)=CC=O | NC(=S)CC=O | -3.1 | -2.7 |
| N=C(S)C=CO | NC(=S)CC=O | -15.3 | -15.0 |
| CCCN(C)C(O)=CO | CCCN(C)C(=O)CO | -26.3 | -26.1 |
| CCCN(C)C(O)C=O | CCCN(C)C(=O)CO | -18.9 | -18.9 |
| NCC(O)C=[N+]([O-])O | NCC(O)C[N+](=O)[O-] | -12.0 | -12.0 |
| CN=C1CC=C(C)S1 | CNc1ccc(C)s1 | -4.0 | -3.4 |
| OC(=NCF)NCCl | O=C(NCF)NCCl | -14.1 | -14.2 |
| OC(=NCCl)NCF | O=C(NCF)NCCl | -14.4 | -14.7 |
| CCN=C(O)OCCN | CCNC(=O)OCCN | -19.5 | -19.6 |
| CSc1cc(=O)o[nH]1 | CSc1cc(O)on1 | -1.4 | -1.3 |
| CSC1=NOC(=O)C1 | CSc1cc(O)on1 | 6.9 | 6.9 |
| C=CCC(O)=CN(C)C | C=CCC(=O)CN(C)C | -5.5 | -5.6 |
| CC=CC(O)=CN(C)C | C=CCC(=O)CN(C)C | 0.1 | -0.1 |
| CC=CC(=O)CN(C)C | C=CCC(=O)CN(C)C | 4.3 | 4.4 |
| C=CC=C(O)CN(C)C | C=CCC(=O)CN(C)C | -1.4 | -2.3 |
| CCN=C(O)CN | CCNC(=O)CN | -13.7 | -14.0 |
| CCNC(O)=CN | CCNC(=O)CN | -25.9 | -26.3 |
| CCNC(O)C=N | CCNC(=O)CN | -26.1 | -26.4 |
| CC(O)=NCS(N)(=O)=O | CC(=O)NCS(N)(=O)=O | -11.7 | -12.5 |
| C=C(O)NCS(N)(=O)=O | CC(=O)NCS(N)(=O)=O | -25.1 | -25.8 |
| C=CC=C(O)CC=C | C=CCC(=O)C=CC | -8.9 | -9.6 |
| CC=CC(=O)C=CC | C=CCC(=O)C=CC | 4.2 | 3.9 |
| C=CC=C(O)C=CC | C=CCC(=O)C=CC | -3.7 | -4.1 |
| C=CCC(=O)CC=C | C=CCC(=O)C=CC | -4.3 | -4.7 |
| OC(O)=CCN=C=S | O=C(O)CCN=C=S | -24.5 | -24.7 |